Computed enthalpies of homolysis (gas phase, 298.15 K, from a machine-learned potential, ±1.8 kJ/mol):

**N=C=NCC(F)F**

{"bond": "C-F", "radicals_formed": "N=C=NC[CH]F + fluorine atom, [F]", "enthalpy_of_homolysis_kj_per_mol": 506.6}
{"bond": "C-H", "radicals_formed": "N=C=NC[C](F)F + hydrogen atom, [H]", "enthalpy_of_homolysis_kj_per_mol": 428.7}
{"bond": "C-H", "radicals_formed": "N=C=N[CH]C(F)F + hydrogen atom, [H]", "enthalpy_of_homolysis_kj_per_mol": 391.1}
{"bond": "N-H", "radicals_formed": "[N]=C=NCC(F)F + hydrogen atom, [H]", "enthalpy_of_homolysis_kj_per_mol": 379.5}
{"bond": "C-C", "radicals_formed": "[CH2]N=C=N + F[CH]F", "enthalpy_of_homolysis_kj_per_mol": 365.6}
{"bond": "C-N", "radicals_formed": "[N]=C=N + [CH2]C(F)F", "enthalpy_of_homolysis_kj_per_mol": 315.6}

**N=C=NCC(N)=O**

{"bond": "N-H", "radicals_formed": "[NH]C(=O)CN=C=N + hydrogen atom, [H]", "enthalpy_of_homolysis_kj_per_mol": 475.8}
{"bond": "C-N", "radicals_formed": "N=C=NC[C]=O + amino radical, [NH2]", "enthalpy_of_homolysis_kj_per_mol": 418.7}
{"bond": "N-H", "radicals_formed": "[N]=C=NCC(N)=O + hydrogen atom, [H]", "enthalpy_of_homolysis_kj_per_mol": 374.8}
{"bond": "C-H", "radicals_formed": "N=C=N[CH]C(N)=O + hydrogen atom, [H]", "enthalpy_of_homolysis_kj_per_mol": 365.8}
{"bond": "C-C", "radicals_formed": "[CH2]N=C=N + N[C]=O", "enthalpy_of_homolysis_kj_per_mol": 337.8}
{"bond": "C-N", "radicals_formed": "[N]=C=N + [CH2]C(N)=O", "enthalpy_of_homolysis_kj_per_mol": 300.2}

**N=C=NCC1CO1**

{"bond": "C-H", "radicals_formed": "N=C=NCC1[CH]O1 + hydrogen atom, [H]", "enthalpy_of_homolysis_kj_per_mol": 436.9}
{"bond": "C-H", "radicals_formed": "N=C=NC[C]1CO1 + hydrogen atom, [H]", "enthalpy_of_homolysis_kj_per_mol": 431.4}
{"bond": "C-H", "radicals_formed": "N=C=N[CH]C1CO1 + hydrogen atom, [H]", "enthalpy_of_homolysis_kj_per_mol": 379.5}
{"bond": "N-H", "radicals_formed": "[N]=C=NCC1CO1 + hydrogen atom, [H]", "enthalpy_of_homolysis_kj_per_mol": 378.1}
{"bond": "C-C", "radicals_formed": "[CH2]N=C=N + [CH]1CO1", "enthalpy_of_homolysis_kj_per_mol": 374.1}
{"bond": "C-N", "radicals_formed": "[N]=C=N + [CH2]C1CO1", "enthalpy_of_homolysis_kj_per_mol": 303.6}

**N=C=NCC=O**

{"bond": "N-H", "radicals_formed": "[N]=C=NCC=O + hydrogen atom, [H]", "enthalpy_of_homolysis_kj_per_mol": 382.5}
{"bond": "C-H", "radicals_formed": "N=C=NC[C]=O + hydrogen atom, [H]", "enthalpy_of_homolysis_kj_per_mol": 375.0}
{"bond": "C-H", "radicals_formed": "N=C=N[CH]C=O + hydrogen atom, [H]", "enthalpy_of_homolysis_kj_per_mol": 340.2}
{"bond": "C-C", "radicals_formed": "[CH2]N=C=N + formyl radical, [CH]=O", "enthalpy_of_homolysis_kj_per_mol": 317.4}
{"bond": "C-N", "radicals_formed": "[N]=C=N + [CH2]C=O", "enthalpy_of_homolysis_kj_per_mol": 280.1}